Computed tautomers (isolated molecules, 298.15 K, ±0.5 kcal/mol)

{"tautomer_a": "CC(=O)Nc1csc(C(C)C)n1", "tautomer_b": "CC(O)=Nc1csc(C(C)C)n1", "delta_h_a_to_b_kcal_per_mol": 6.8, "delta_g_a_to_b_kcal_per_mol": 7.7, "b_at_equilibrium": "<1"}
{"tautomer_a": "CC(=O)Nc1csc(C(C)C)n1", "tautomer_b": "CC(=O)NC1=CSC(=C(C)C)N1", "delta_h_a_to_b_kcal_per_mol": 23.5, "delta_g_a_to_b_kcal_per_mol": 22.2, "b_at_equilibrium": "<1"}
{"tautomer_a": "CC(=O)Nc1csc(C(C)C)n1", "tautomer_b": "C=C(O)NC1=CSC(=C(C)C)N1", "delta_h_a_to_b_kcal_per_mol": 49.0, "delta_g_a_to_b_kcal_per_mol": 48.3, "b_at_equilibrium": "<1"}
{"tautomer_a": "CC(=O)Nc1csc(C(C)C)n1", "tautomer_b": "CC(O)=NC1=CSC(=C(C)C)N1", "delta_h_a_to_b_kcal_per_mol": 33.7, "delta_g_a_to_b_kcal_per_mol": 33.3, "b_at_equilibrium": "<1"}